# Computed geometry and vibrations (isolated molecules, Å, at the energy minimum)

## C=Cc1csc(CO)n1, C6H7NOS

Vibrational wavenumbers, cm⁻¹: 39, 100, 139, 184, 254, 268, 352, 393, 441, 507, 587, 592, 614, 726, 783, 810, 873, 943, 971, 1010, 1023, 1060, 1086, 1150, 1176, 1263, 1321, 1332, 1367, 1430, 1471, 1514, 1536, 1555, 1684, 3015, 3067, 3161, 3176, 3255, 3259, 3746
Zero-point energy: 318 kJ/mol
Entropy at 298.15 K (vibrations below 60 cm^-1 counted as 60): 390.6 J/(mol K)
Rotational constants (GHz): 1.951, 1.168, 0.735

16
C=Cc1csc(CO)n1 C6H7NOS
H -0.8534 2.3584 2.2838
C -0.1395 -0.2569 -1.0269
C 0.0175 1.7662 1.9983
H 0.3474 -0.0775 2.3919
H -0.7410 0.8923 -2.8004
H -0.1315 -1.6908 -2.6425
H 0.6315 -2.5604 0.1962
C -0.1619 1.2354 0.6048
S -0.6469 2.2132 -0.7321
C 0.0556 -1.5905 -1.5809
H 0.8890 2.4281 2.0129
O 0.1822 0.7160 2.9153
C 0.4415 -2.6488 -0.8632
C -0.5265 0.8373 -1.7469
N 0.0652 -0.0081 0.3177
H 0.5709 -3.6142 -1.3283

## C=Cc1csc(Cc2ccccc2)n1, C12H11NS

Vibrational wavenumbers, cm⁻¹: 17, 27, 57, 104, 159, 182, 225, 274, 304, 336, 410, 442, 467, 508, 575, 593, 602, 629, 673, 688, 712, 729, 773, 783, 826, 861, 878, 919, 941, 942, 974, 990, 1007, 1012, 1018, 1050, 1053, 1102, 1133, 1157, 1173, 1201, 1223, 1254, 1311, 1320, 1344, 1365, 1372, 1426, 1476, 1489, 1528, 1532, 1548, 1634, 1653, 1682, 3058, 3110, 3158, 3171, 3174, 3177, 3187, 3196, 3208, 3252, 3257
Zero-point energy: 518 kJ/mol
Entropy at 298.15 K (vibrations below 60 cm^-1 counted as 60): 461.8 J/(mol K)
Rotational constants (GHz): 1.206, 0.357, 0.307

25
C=Cc1csc(Cc2ccccc2)n1 C12H11NS
H -3.3978 -1.3065 -1.4725
C 1.0756 0.7438 -1.1939
C 1.0073 1.4343 0.0170
C -3.5657 -2.2632 -1.0003
C 3.4270 1.2471 -1.3702
C -1.3638 -2.0047 1.9931
H 2.3187 0.1134 -2.8197
H -3.1187 -3.5402 0.6067
H 4.2546 2.3958 0.2423
C -2.9438 -2.5794 0.1390
C 2.1602 2.0250 0.5254
C 3.3661 1.9337 -0.1646
S -0.3599 -0.7073 2.4759
H -0.1623 2.0986 1.6810
C -2.0104 -1.6968 0.8280
H 0.1835 0.2720 -1.5853
H 4.3625 1.1726 -1.9061
C 2.2775 0.6517 -1.8832
C -0.3052 1.5304 0.7621
H 2.1170 2.5591 1.4661
H -4.2483 -2.9567 -1.4678
N -1.7176 -0.4461 0.3206
H -1.4409 -2.9094 2.5717
C -0.8700 0.1805 1.0787
H -1.0456 2.0523 0.1560

## C=Cc1csc(N)n1, C5H6N2S

Vibrational wavenumbers, cm⁻¹: 107, 186, 207, 276, 295, 365, 444, 526, 564, 589, 608, 653, 701, 703, 769, 865, 939, 965, 1010, 1037, 1143, 1151, 1319, 1328, 1384, 1432, 1545, 1581, 1651, 1680, 3158, 3174, 3257, 3258, 3571, 3684
Zero-point energy: 276 kJ/mol
Entropy at 298.15 K (vibrations below 60 cm^-1 counted as 60): 358.5 J/(mol K)
Rotational constants (GHz): 3.540, 1.317, 0.961

14
C=Cc1csc(N)n1 C5H6N2S
H -2.3371 -1.4353 -0.3432
N 0.3846 0.5152 0.2924
C -1.8025 -0.6052 0.1013
H -0.1081 -2.2626 -1.5241
C 1.6106 0.4065 -0.1072
H -1.9090 1.0898 1.3398
H -3.4933 0.1514 1.1022
C 0.2827 -1.3984 -1.0157
C -2.4399 0.2620 0.8932
S 1.9442 -0.9579 -1.1364
C -0.3844 -0.5171 -0.2180
H 2.2671 2.1103 0.6855
N 2.6200 1.2515 0.2953
H 3.3650 1.3897 -0.3651

## C=Cc1csc(NC(C)=O)n1, C7H8N2OS

Vibrational wavenumbers, cm⁻¹: 27, 67, 85, 116, 122, 191, 226, 315, 335, 356, 441, 510, 554, 564, 604, 613, 625, 713, 720, 736, 778, 867, 938, 950, 1006, 1011, 1012, 1060, 1069, 1154, 1244, 1316, 1322, 1375, 1406, 1430, 1465, 1488, 1500, 1546, 1591, 1684, 1758, 3058, 3135, 3159, 3168, 3175, 3252, 3257, 3635
Zero-point energy: 375 kJ/mol
Entropy at 298.15 K (vibrations below 60 cm^-1 counted as 60): 436.9 J/(mol K)
Rotational constants (GHz): 2.333, 0.558, 0.451

19
C=Cc1csc(NC(C)=O)n1 C7H8N2OS
C 1.6944 -3.0591 1.5570
H 2.1358 -3.9354 2.0071
H 1.1500 1.3478 -0.7619
C -1.6545 -1.5918 0.8508
C -0.6094 2.3405 -1.2173
C -0.3666 0.1816 -0.1048
S -2.0596 -0.1058 0.0872
C -0.3019 -1.7638 0.9074
N 0.1459 1.3146 -0.7131
C 0.3676 -2.9161 1.4957
C 0.1751 3.4886 -1.7912
H -0.4022 3.9343 -2.5945
H 0.3180 4.2381 -1.0139
H 2.3496 -2.2992 1.1573
H -0.2820 -3.6823 1.8996
H -2.4188 -2.2563 1.2165
H 1.1500 3.1812 -2.1628
O -1.8233 2.3167 -1.1712
N 0.4318 -0.7337 0.3521

## C=Cc1nc(CO)cs1, C6H7NOS

Vibrational wavenumbers, cm⁻¹: 56, 60, 136, 186, 235, 286, 374, 404, 461, 487, 578, 590, 678, 714, 745, 771, 869, 936, 974, 1000, 1010, 1013, 1078, 1158, 1215, 1264, 1307, 1352, 1365, 1427, 1434, 1508, 1513, 1574, 1678, 3016, 3116, 3152, 3191, 3250, 3257, 3806
Zero-point energy: 318 kJ/mol
Entropy at 298.15 K (vibrations below 60 cm^-1 counted as 60): 394.0 J/(mol K)
Rotational constants (GHz): 2.942, 0.907, 0.713

16
C=Cc1nc(CO)cs1 C6H7NOS
H 1.0293 -1.8953 2.9846
H -1.6157 -0.5499 2.1634
N -0.5833 0.1617 -0.1155
C 0.0519 -0.4808 0.8289
C 0.0020 -1.5631 3.0571
C 0.2369 0.4080 -1.1892
H 0.4253 1.4273 -3.0531
S 1.7075 -0.8275 0.4556
H -1.5521 2.0827 -1.1839
C 1.5127 -0.0485 -1.0575
H 2.3268 0.0396 -1.7560
C -0.5861 -0.8706 2.0784
H -1.0529 0.4744 -2.8744
O -1.0093 2.3212 -1.9412
H -0.5382 -1.8161 3.9563
C -0.3549 1.1369 -2.3536

## C=Cc1nc(Cl)cs1, C5H4ClNS

Vibrational wavenumbers, cm⁻¹: 60, 169, 187, 255, 289, 414, 484, 486, 581, 643, 698, 716, 746, 869, 924, 937, 1008, 1011, 1118, 1260, 1297, 1308, 1426, 1485, 1521, 1678, 3151, 3193, 3251, 3272
Zero-point energy: 206 kJ/mol
Entropy at 298.15 K (vibrations below 60 cm^-1 counted as 60): 365.2 J/(mol K)
Rotational constants (GHz): 3.782, 0.871, 0.708

12
C=Cc1nc(Cl)cs1 C5H4ClNS
C -1.8146 1.0809 -0.1095
C 1.5544 0.0210 0.4715
Cl -2.9228 2.3747 0.0766
H 1.9081 -1.9529 -0.2063
N -0.5373 1.2346 0.3341
C 0.1510 0.1449 0.1046
S -0.7466 -1.1192 -0.6681
C -2.1304 -0.1138 -0.6810
C 2.3059 -1.0630 0.2636
H 3.3428 -1.0821 0.5611
H 1.9628 0.9049 0.9424
H -3.0734 -0.4299 -1.0891